Calculated geometry (gas phase, Å, at the energy minimum)

20
C6H11NO2
H 2.3417 -1.4787 -1.3918
H -1.1214 2.7522 1.5323
H 1.3834 -2.0899 0.0490
N -2.0537 -0.6871 -1.3419
O 0.5654 1.6488 1.5301
O -1.0953 -1.6932 0.4334
C 1.0810 0.3557 1.2793
C 1.5691 -1.2970 -0.6616
C 1.3389 0.0953 -0.1808
H 2.0339 0.3176 1.8065
H -1.3987 0.9983 1.6544
H -0.9444 1.7244 0.0988
H -2.9652 -0.9586 -1.0236
C 0.3325 -0.5678 -1.1143
C -0.7950 1.7774 1.1806
C -0.9771 -1.0415 -0.5898
H -1.9639 -0.1259 -2.1655
H 0.4222 -0.4121 1.6920
H 0.3238 -0.1882 -2.1266
H 1.9227 0.8703 -0.6604

Structure: COC[C@H]1C[C@H]1C(N)=O

20
C6H11NO2
H -0.7622 -0.1019 -1.8349
H -2.1613 1.1935 -0.1421
H -1.2924 1.2821 3.3057
C -1.4551 0.4161 0.1758
H 2.5375 -2.2686 0.0532
H -2.4364 0.1388 2.5680
H 1.1092 -0.5205 0.5607
H -2.4781 1.8559 2.1119
C 1.5773 -1.2573 -1.4702
H 1.2035 1.3598 -1.8811
C 0.8019 1.1120 -0.9107
H 0.9135 1.8424 -0.1249
H 2.8420 -2.8492 -1.5463
C -1.8216 1.0269 2.3924
O 1.4304 -1.1430 -2.6741
H -2.0211 -0.5147 0.3083
N 2.3226 -2.2578 -0.9243
O -0.8551 0.7871 1.3971
C 0.9431 -0.3367 -0.4906
C -0.3978 0.2350 -0.8739

Structure: COC[C@H]1C[C@@H]1C(N)=O

23
C8H14O
H -0.9245 0.7379 -1.4427
C -2.1555 1.8521 0.0009
H -1.5244 -1.5801 2.2033
O 1.4373 -1.0586 -1.2480
C -1.2060 0.7568 -0.3980
H 2.8497 0.4556 -1.2920
H 2.8234 -0.6730 -2.6652
C -1.3516 -0.5992 0.2108
C 1.2110 -0.9724 0.1454
C -0.1594 -1.4868 0.4440
H -0.0887 2.6592 -0.1551
H -2.2405 -1.1253 -0.1139
H -2.5326 2.5099 -0.7667
H -2.8512 1.6264 0.7957
H -0.4192 -0.1369 2.1804
C -0.9121 -0.9144 1.6148
H -0.2990 -2.5396 0.2405
H 1.3066 0.0690 0.4728
H 3.5015 -1.1869 -1.1044
C -0.7026 1.9448 0.3724
C 2.7200 -0.5909 -1.5871
H 1.9682 -1.5614 0.6790
H -0.4503 1.8139 1.4134

Structure: COC[C@H]1C[C@H]1C1CC1

23
C8H14O
H -0.6064 0.9751 -3.4456
H -0.3673 2.2417 3.1002
H 0.3329 -1.3574 -3.5863
C -0.8687 -0.5999 -1.8862
H 1.0624 -0.2851 2.4186
C 0.6152 2.2454 2.6174
H -0.6671 0.0337 2.2043
H 1.3096 -1.0445 -2.0885
H 1.2711 -0.6559 -0.0740
H -1.0759 -2.2096 1.2080
C 0.4065 -0.8390 -2.6427
C -0.1691 0.5488 -2.5559
C -0.5043 -1.9080 0.3419
H -1.7531 -0.1244 0.0390
H 1.3555 1.8740 3.3333
H -1.7648 -0.9573 -2.3772
O 0.6069 1.4703 1.4428
H 0.8705 3.2627 2.3358
H 0.3305 1.2491 -1.9023
C 0.3161 0.1163 1.7207
C 0.3204 -0.6534 0.4412
H -0.0995 -2.7175 -0.2475
C -0.9213 -0.6650 -0.3972

Structure: COC[C@H]1C[C@@H]1C1CC1

20
C7H11NO
H -1.8855 -1.4740 -0.5347
H -2.6099 0.1964 -0.6490
H 0.5407 -1.7318 -0.5880
N -2.5093 3.0633 0.2341
H 0.8555 -0.7087 -1.9985
H -0.5539 -0.7947 1.4475
H -0.3584 1.1954 -0.8843
H 3.9072 -0.5844 -0.1780
H 2.9189 -2.0418 -0.4184
H 3.2039 -0.9277 -1.7736
C -0.3968 0.1823 -0.5058
H -0.5291 1.6169 2.1974
C -2.0192 2.2512 0.8949
C -1.3988 1.1943 1.6935
C -0.9868 0.0015 0.8572
H -2.1122 0.8939 2.4616
C 0.7395 -0.6995 -0.9079
C 3.0415 -0.9893 -0.6933
C -1.7708 -0.4158 -0.3529
O 1.9237 -0.2276 -0.3017

Structure: COC[C@H]1C[C@@H]1CC#N

16
C5H9FO
H 0.9632 1.7002 0.6084
C -0.3970 -0.7496 0.3463
H 1.6752 -1.2858 0.7942
H -2.8779 1.0570 -0.7304
H 1.1163 0.5599 -1.6347
H -2.7169 -0.7089 -0.8573
F 2.7762 0.9965 1.2243
H -0.6390 -1.6649 -0.2087
C 1.6302 0.8619 0.4844
C 1.7466 0.1927 -0.8399
H 2.7287 -0.1546 -1.1205
O -1.0491 0.3532 -0.2431
C 1.0840 -0.5093 0.3287
H -0.7468 -0.8811 1.3779
C -2.4455 0.1736 -0.2702
H -2.8483 0.0591 0.7406

Structure: COC[C@H]1C[C@@H]1F